**Isomers (calculated, gas phase, 298.15 K)**

C17H20N2O2 (±4 kJ/mol)

isomer	relative enthalpy (kJ/mol)
C#Cc1cccc(CNC2(/C=C/[N+](=O)[O-])CCCCC2)c1	509
CC[C@](C)(C[N+](=O)[O-])c1ccccc1Cc1cccnc1	310
CC(=O)[C@]1(/C=N/c2ccncc2)C[C@@H]2CCC[C@H]3O[C@@]23C1	162
COC(=O)c1cccc(/C=N/c2cc(C(C)(C)C)c[nH]2)c1	38
CCN(C(=O)c1ccccc1CCO)c1ccc(N)cc1	14
Cc1cccc(C(=O)Nc2ccc(CN)c(CCO)c2)c1	0

C16H29N3 (±1.2 kJ/mol)

isomer	relative enthalpy (kJ/mol)
C=C(/N=C\[C@H]1CCCC[C@@H](CC(C)C)[C@H]1N)[C@H]1CN1	23
C=C(/N=C/[C@H]1CCCC[C@H](CC(C)C)[C@H]1N)[C@H]1CN1	15
C=C(/N=C/[C@H]1CCCC[C@@H](CC(C)C)[C@@H]1N)[C@@H]1CN1	12
C=C(/N=C/[C@H]1CCCC[C@@H](CC(C)C)[C@H]1N)[C@@H]1CN1	0